# Calculated conformers (gas phase, atoms numbered as in the SMILES, hydrogens last, ±0.4 kJ/mol)

## C#CCNC(=O)[C@@H](N)C(=O)OC

conformer,shape,energy above the lowest (kJ/mol)
1,C2-C3-N4-C5 -170°; C3-N4-C5-O6 2°; N4-C5-C7-N8 20°; C5-C7-N8-H18 -156°; C5-C7-C9-O10 -89°,0.0
2,C2-C3-N4-C5 163°; C3-N4-C5-O6 2°; N4-C5-C7-N8 18°; C5-C7-N8-H18 -158°; C5-C7-C9-O10 -90°,0.0
3,C2-C3-N4-C5 -177°; C3-N4-C5-O6 1°; N4-C5-C7-N8 -176°; C5-C7-N8-H18 100°; C5-C7-C9-O10 -104°; hydrogen bond N8-H···O6 2.18 Å,3.5
4,C2-C3-N4-C5 167°; C3-N4-C5-O6 -1°; N4-C5-C7-N8 -173°; C5-C7-N8-H18 86°; C5-C7-C9-O10 67°; hydrogen bond N4-H···O10 2.11 Å,4.5
5,C2-C3-N4-C5 127°; C3-N4-C5-O6 3°; N4-C5-C7-N8 22°; C5-C7-N8-H18 80°; C5-C7-C9-O10 111°,5.5

## C#CCOCC

conformer,shape,energy above the lowest (kJ/mol)
1,C2-C3-O4-C5 68°; C3-O4-C5-C6 -180°,0.0
2,C2-C3-O4-C5 180°; C3-O4-C5-C6 -180°,4.4
3,C2-C3-O4-C5 59°; C3-O4-C5-C6 66°,4.8
4,C2-C3-O4-C5 89°; C3-O4-C5-C6 -71°,9.5
5,C2-C3-O4-C5 -177°; C3-O4-C5-C6 -75°,10.0

## C=C[C@@H](CC)OC/C=C/CF

conformer,shape,energy above the lowest (kJ/mol)
1,C1-C2-C3-C4 120°; C2-C3-C4-C5 -177°; C2-C3-O6-C7 69°; C3-O6-C7-C8 81°; O6-C7-C8-C9 9°,0.0
2,C1-C2-C3-C4 118°; C2-C3-C4-C5 -65°; C2-C3-O6-C7 69°; C3-O6-C7-C8 180°; O6-C7-C8-C9 0°,0.2
3,C1-C2-C3-C4 118°; C2-C3-C4-C5 -177°; C2-C3-O6-C7 69°; C3-O6-C7-C8 69°; O6-C7-C8-C9 -124°,0.3
4,C1-C2-C3-C4 121°; C2-C3-C4-C5 -64°; C2-C3-O6-C7 73°; C3-O6-C7-C8 82°; O6-C7-C8-C9 7°,0.7
5,C1-C2-C3-C4 113°; C2-C3-C4-C5 61°; C2-C3-O6-C7 69°; C3-O6-C7-C8 -178°; O6-C7-C8-C9 1°,2.8

## CC(=O)OCC(=O)/N=C/C(F)(F)F

conformer,shape,energy above the lowest (kJ/mol)
1,C1-C2-O4-C5 -177°; C2-O4-C5-C6 61°; O4-C5-C6-O7 34°; C5-C6-N8-C9 112°; N8-C9-C10-F11 118°,0.0
2,C1-C2-O4-C5 -179°; C2-O4-C5-C6 -64°; O4-C5-C6-O7 161°; C5-C6-N8-C9 116°; N8-C9-C10-F11 -8°,1.0

## CC(=O)OCC(=O)/N=C\C(F)(F)F

conformer,shape,energy above the lowest (kJ/mol)
1,C1-C2-O4-C5 -172°; C2-O4-C5-C6 78°; O4-C5-C6-O7 -3°; C5-C6-N8-C9 108°; N8-C9-C10-F11 -140°,0.0
2,C1-C2-O4-C5 -173°; C2-O4-C5-C6 76°; O4-C5-C6-O7 1°; C5-C6-N8-C9 -101°; N8-C9-C10-F11 132°,0.1
3,C1-C2-O4-C5 -180°; C2-O4-C5-C6 -85°; O4-C5-C6-O7 -156°; C5-C6-N8-C9 103°; N8-C9-C10-F11 -133°,0.3
4,C1-C2-O4-C5 -178°; C2-O4-C5-C6 -174°; O4-C5-C6-O7 -155°; C5-C6-N8-C9 -92°; N8-C9-C10-F11 -122°,0.9

## N#Cc1nc(OCCN)[nH]c1[C@@](O)(C=O)c1cc(S)ncn1

conformer,shape,energy above the lowest (kJ/mol)
1,N4-C5-O6-C7 0°; C5-O6-C7-C8 83°; O6-C7-C8-N9 63°; C7-C8-N9-H27 -64°; N10-C11-C12-O13 163°; hydrogen bond N10-H···N22 2.15 Å; hydrogen bond O13-H···O15 2.02 Å,0.0
2,N4-C5-O6-C7 -2°; C5-O6-C7-C8 -81°; O6-C7-C8-N9 177°; C7-C8-N9-H27 -76°; N10-C11-C12-O13 164°; hydrogen bond N10-H···N22 2.15 Å; hydrogen bond O13-H···O15 2.02 Å,1.5
3,N4-C5-O6-C7 0°; C5-O6-C7-C8 180°; O6-C7-C8-N9 63°; C7-C8-N9-H27 62°; N10-C11-C12-O13 17°; hydrogen bond O13-H···O15 1.95 Å,2.7
4,N4-C5-O6-C7 -2°; C5-O6-C7-C8 70°; O6-C7-C8-N9 -122°; C7-C8-N9-H27 -174°; N10-C11-C12-O13 163°; hydrogen bond N10-H···N22 2.14 Å; hydrogen bond O13-H···O15 2.02 Å,5.0
5,N4-C5-O6-C7 1°; C5-O6-C7-C8 -179°; O6-C7-C8-N9 -65°; C7-C8-N9-H27 66°; N10-C11-C12-O13 -6°; hydrogen bond O13-H···O15 1.96 Å,6.6